Computed torsional energies of CC(=O)C1=NCCO1 (gas phase, the rest relaxed at each angle, atoms numbered as in the SMILES, hydrogens last, machine-learned potential, ±0.4 kJ/mol):

{"c1_c2_c4_n5_angle_degrees": -120, "energy_kj_per_mol": 15.0}
{"c1_c2_c4_n5_angle_degrees": -60, "energy_kj_per_mol": 11.0}
{"c1_c2_c4_n5_angle_degrees": 0, "energy_kj_per_mol": 0.0}
{"c1_c2_c4_n5_angle_degrees": 60, "energy_kj_per_mol": 11.0}
{"c1_c2_c4_n5_angle_degrees": 120, "energy_kj_per_mol": 15.0}
{"c1_c2_c4_n5_angle_degrees": 180, "energy_kj_per_mol": 10.8}